Calculated positions (Å), a relaxed molecule. Atoms in the order of the SMILES, hydrogens last

atom x y z
C1 -1.471 2.293 -1.733
C2 -1.604 0.987 -1.519
C3 -1.844 0.388 -0.162
C4 -3.200 -0.296 -0.045
C5 -3.400 -1.449 -1.019
O6 -0.861 -0.592 0.144
C7 0.421 -0.029 0.356
C8 1.339 -1.152 0.701
C9 2.637 -1.057 1.022
C10 3.367 0.228 1.078
C11 4.819 0.155 1.474
O12 2.825 1.287 0.821
H13 -1.516 3.001 -0.915
H14 -1.315 2.693 -2.725
H15 -1.538 0.288 -2.345
H16 -1.790 1.191 0.584
H17 -3.292 -0.660 0.980
H18 -3.972 0.461 -0.192
H19 -3.422 -1.103 -2.051
H20 -4.345 -1.954 -0.821
H21 -2.598 -2.178 -0.921
H22 0.776 0.503 -0.531
H23 0.389 0.711 1.163
H24 0.874 -2.131 0.683
H25 3.191 -1.956 1.255
H26 4.911 -0.290 2.465
H27 5.361 -0.489 0.781
H28 5.253 1.150 1.472

SMILES: C=C[C@@H](CC)OC/C=C\C(C)=O